Deprotonation enthalpies, computed (gas phase, 298.15 K, ±2 kJ/mol)

CS(=O)(=O)C1CCCC1S:

{"ion_formed": "CS(=O)(=O)C1CCCC1[S-]", "atom": "S", "deprotonation_enthalpy_kj_per_mol": 1414}
{"ion_formed": "[CH2-]S(=O)(=O)C1CCCC1S", "atom": "C", "deprotonation_enthalpy_kj_per_mol": 1510}
{"ion_formed": "CS(=O)(=O)[C-]1CCCC1S", "atom": "C", "deprotonation_enthalpy_kj_per_mol": 1519}

CS(=O)(=O)C1CCCC1S(C)(=O)=O:

{"ion_formed": "CS(=O)(=O)[C-]1CCCC1S(C)(=O)=O", "atom": "C", "deprotonation_enthalpy_kj_per_mol": 1473}
{"ion_formed": "[CH2-]S(=O)(=O)C1CCCC1S(C)(=O)=O", "atom": "C", "deprotonation_enthalpy_kj_per_mol": 1482}

CS(=O)(=O)C1CCCC1[N+](=O)[O-]:

{"ion_formed": "CS(=O)(=O)C1CCC[C-]1[N+](=O)[O-]", "atom": "C", "deprotonation_enthalpy_kj_per_mol": 1410}
{"ion_formed": "CS(=O)(=O)[C-]1CCCC1[N+](=O)[O-]", "atom": "C", "deprotonation_enthalpy_kj_per_mol": 1477}
{"ion_formed": "[CH2-]S(=O)(=O)C1CCCC1[N+](=O)[O-]", "atom": "C", "deprotonation_enthalpy_kj_per_mol": 1494}